Computed conformers of O=C1C[C@@H](S)C(=O)O1 (isolated molecules, atoms numbered as in the SMILES, hydrogens last, from a machine-learned potential, ±0.1 kcal/mol)

conformer	shape	energy above the lowest (kcal/mol)
1	C3-C4-S5-H12 165°	0.00
2	C3-C4-S5-H12 54°	1.31
3	C3-C4-S5-H12 -62°	1.81
4	C3-C4-S5-H12 -58°	2.11

12
O=C1C[C@@H](S)C(=O)O1 conformer 1, 0.00 kcal/mol
O -0.593 -0.892 -2.576
C -0.492 -0.574 -1.438
C 0.633 -0.852 -0.468
C 0.319 0.035 0.727
S 1.362 1.522 0.682
C -1.119 0.451 0.495
O -1.854 0.997 1.253
O -1.496 0.127 -0.788
H 1.590 -0.656 -0.945
H 0.595 -1.909 -0.208
H 0.412 -0.461 1.688
H 0.645 2.212 1.578

12
O=C1C[C@@H](S)C(=O)O1 conformer 2, 1.31 kcal/mol
O 0.138 2.617 -0.314
C 0.231 1.467 -0.034
C -0.839 0.510 0.438
C -0.195 -0.859 0.278
S -0.713 -1.771 -1.203
C 1.289 -0.542 0.202
O 2.217 -1.267 0.338
O 1.444 0.802 -0.087
H -1.753 0.648 -0.130
H -1.042 0.740 1.485
H -0.374 -1.540 1.105
H -0.403 -0.806 -2.079

12
O=C1C[C@@H](S)C(=O)O1 conformer 3, 1.81 kcal/mol
O 2.561 -1.119 0.426
C 1.552 -0.500 0.348
C 0.205 -0.925 -0.185
C -0.549 0.385 -0.352
S -2.292 0.411 0.128
C 0.225 1.344 0.537
O -0.109 2.404 0.952
O 1.465 0.805 0.807
H 0.323 -1.503 -1.097
H -0.265 -1.556 0.569
H -0.449 0.766 -1.369
H -2.666 -0.512 -0.765

12
O=C1C[C@@H](S)C(=O)O1 conformer 4, 2.11 kcal/mol
O 2.306 -0.816 -1.235
C 1.227 -0.661 -0.768
C 0.835 0.008 0.528
C -0.676 0.152 0.435
S -1.243 1.808 -0.070
C -1.049 -0.775 -0.712
O -2.130 -1.140 -1.039
O 0.089 -1.150 -1.390
H 1.377 0.942 0.640
H 1.124 -0.659 1.341
H -1.210 -0.159 1.327
H -0.651 2.448 0.945